Calculated vibrations (gas phase, harmonic)

**CC(C)(C)[C@@](C)(c1cncnn1)[C@@H]1CCCO1, C13H21N3O**

Harmonic vibrations (cm^-1): 36, 57, 63, 87, 103, 145, 203, 233, 259, 263, 281, 292, 296, 308, 330, 338, 342, 348, 370, 381, 407, 412, 462, 506, 566, 596, 638, 669, 700, 733, 791, 810, 839, 880, 901, 919, 939, 949, 952, 953, 969, 989, 995, 1003, 1020, 1044, 1047, 1071, 1075, 1084, 1117, 1134, 1152, 1160, 1180, 1212, 1219, 1236, 1250, 1258, 1276, 1283, 1307, 1321, 1337, 1362, 1390, 1392, 1401, 1405, 1406, 1417, 1433, 1439, 1488, 1492, 1494, 1500, 1505, 1511, 1514, 1521, 1524, 1530, 1535, 1549, 1607, 2997, 3028, 3034, 3039, 3047, 3063, 3075, 3090, 3101, 3103, 3106, 3108, 3113, 3115, 3118, 3124, 3130, 3151, 3154, 3195, 3208
Zero-point energy: 9.027 eV
Entropy at 298.15 K (vibrations below 60 cm^-1 counted as 60): 530.1 J/(mol K)
Rotational constants (GHz): 0.681, 0.419, 0.327

**C#C/C(=C/[C@@]1(C)COC[C@H]1C(N)=O)N(C)C(=O)OC, C13H18N2O4**

Harmonic vibrations (cm^-1): 38, 47, 57, 63, 76, 79, 104, 112, 125, 132, 140, 172, 184, 209, 255, 261, 267, 284, 314, 324, 333, 368, 376, 394, 433, 469, 478, 531, 561, 618, 620, 638, 644, 674, 692, 708, 729, 747, 786, 810, 822, 860, 922, 932, 945, 962, 979, 1014, 1036, 1072, 1080, 1107, 1130, 1150, 1152, 1169, 1183, 1190, 1207, 1233, 1243, 1247, 1258, 1270, 1294, 1323, 1370, 1377, 1396, 1415, 1428, 1431, 1466, 1494, 1496, 1497, 1500, 1509, 1511, 1516, 1520, 1531, 1650, 1688, 1747, 1759, 2157, 3020, 3043, 3052, 3059, 3069, 3096, 3101, 3113, 3119, 3134, 3136, 3151, 3153, 3165, 3181, 3459, 3525, 3684
Zero-point energy: 8.267 eV
Entropy at 298.15 K (vibrations below 60 cm^-1 counted as 60): 611.9 J/(mol K)
Rotational constants (GHz): 0.535, 0.285, 0.262